**Calculated enthalpies of isomers (gas phase, 298.15 K)**

**C4H4F3N5 (±0.5 kcal/mol)**

isomer: enthalpy above the lowest of these (kcal/mol)
NNc1ncnc(C(F)(F)F)n1: 0.0
NNc1cnnnc1C(F)(F)F: 53.6

**C9H16N2O (±0.2 kcal/mol)**

O/N=C/[C@@H]1CCN[C@@H]2CCC[C@H]12: 0.0
O/N=C/[C@@H]1CCN[C@@H]2CCC[C@@H]12: 0.3
O/N=C/[C@@H]1CCN[C@H]2CCC[C@@H]12: 0.9
O/N=C/[C@@H]1CCN[C@H]2CCC[C@H]12: 2.5

**C12H18F3N5O2S (±0.3 kcal/mol)**

NNc1cc(C[C@@H]2N[C@H](C(F)(F)F)CS2)c([C@@H](N)O)cc1NO: 0.0
NNc1cc(C[C@@H]2N[C@H](C(F)(F)F)CS2)c([C@H](N)O)cc1NO: 0.4
NNc1cc(C[C@@H]2N[C@@H](C(F)(F)F)CS2)c([C@H](N)O)cc1NO: 1.9
NNc1cc(C[C@@H]2N[C@@H](C(F)(F)F)CS2)c([C@@H](N)O)cc1NO: 2.6

**C14H20BN3O3S2 (±0.3 kcal/mol)**

NC(=O)[C@@]1(B(O)O)CS[C@@H](CNc2ccccn2)[C@@H]2SCC[C@H]21: 0.0
NC(=O)[C@@]1(B(O)O)CS[C@@H](CNc2ccccn2)[C@H]2SCC[C@@H]21: 3.6
NC(=O)[C@@]1(B(O)O)CS[C@@H](CNc2ccccn2)[C@H]2SCC[C@H]21: 6.6
NC(=O)[C@@]1(B(O)O)CS[C@H](CNc2ccccn2)[C@@H]2SCC[C@@H]21: 6.6

**C8H10N6O3S (±0.3 kcal/mol)**

CON/C(=N\c1cnno1)OCCc1ncsn1: 0.0
CON/C(=N/c1cnno1)OCCc1ncsn1: 4.4

**C11H11FN2O2 (±0.3 kcal/mol)**

C=C[C@@H](N/C=C\[N+](=O)[O-])c1ccc(F)cc1: 0.0
C=C[C@@H](N/C=C/[N+](=O)[O-])c1ccc(F)cc1: 2.7

**C9H12N2OS (±0.6 kcal/mol)**

COCC[C@@](N)(C#N)c1cccs1: 0.0
CN(C)C[C@@](O)(C#N)c1cccs1: 0.2

**C7H12N2O (±0.2 kcal/mol)**

COC/C=C/N(C)CC#N: 0.0
COC/C=C\N(C)CC#N: 2.9